Conformers (computed, isolated molecules, atoms numbered as in the SMILES, hydrogens last, from a machine-learned potential, ±0.4 kJ/mol):

CC#C/C=C/[C@H]1C[C@@H]1Cl:

| conformer | shape | relative energy (kJ/mol) |
| --- | --- | --- |
| 1 | C4-C5-C6-C7 16° | 0.0 |
| 2 | C4-C5-C6-C7 -97° | 2.6 |

CC#C/C=C\[C@H]1C[C@@H]1Cl:

| conformer | shape | relative energy (kJ/mol) |
| --- | --- | --- |
| 1 | C4-C5-C6-C7 -121° | 0.0 |
| 2 | C4-C5-C6-C7 -37° | 0.3 |
| 3 | C4-C5-C6-C7 38° | 2.0 |

CO[C@H]1C[C@H](C(=O)CS(N)(=O)=O)CO[C@H]1C(=O)O:

| conformer | shape | relative energy (kJ/mol) |
| --- | --- | --- |
| 1 | C1-O2-C3-C4 89°; C4-C5-C6-O7 -17°; C5-C6-C8-S9 125°; C6-C8-S9-N10 71°; C8-S9-N10-H28 152°; O2 on C3 axial; C6 on C5 equatorial; C16 on C15 equatorial | 0.0 |
| 2 | C1-O2-C3-C4 159°; C4-C5-C6-O7 -106°; C5-C6-C8-S9 -126°; C6-C8-S9-N10 -71°; C8-S9-N10-H28 76°; O2 on C3 axial; C6 on C5 equatorial; C16 on C15 equatorial | 4.1 |
| 3 | C1-O2-C3-C4 101°; C4-C5-C6-O7 -115°; C5-C6-C8-S9 -122°; C6-C8-S9-N10 -63°; C8-S9-N10-H28 52°; hydrogen bond N10-H···O7 2.25 Å | 7.3 |
| 4 | C1-O2-C3-C4 81°; C4-C5-C6-O7 112°; C5-C6-C8-S9 -127°; C6-C8-S9-N10 -70°; C8-S9-N10-H28 76° | 9.1 |
| 5 | C1-O2-C3-C4 170°; C4-C5-C6-O7 -6°; C5-C6-C8-S9 -51°; C6-C8-S9-N10 -168°; C8-S9-N10-H28 111°; O2 on C3 axial; C6 on C5 equatorial; C16 on C15 equatorial | 11.0 |

CO[C@H]1C[C@H](C(=O)CS(N)(=O)=O)CO[C@@H]1C(=O)O:

| conformer | shape | relative energy (kJ/mol) |
| --- | --- | --- |
| 1 | C1-O2-C3-C4 163°; C4-C5-C6-O7 -24°; C5-C6-C8-S9 147°; C6-C8-S9-N10 65°; C8-S9-N10-H28 -82°; O2 on C3 axial; C6 on C5 equatorial; C16 on C15 axial | 0.0 |
| 2 | C1-O2-C3-C4 86°; C4-C5-C6-O7 -112°; C5-C6-C8-S9 54°; C6-C8-S9-N10 -80°; C8-S9-N10-H28 -122°; O2 on C3 axial; C6 on C5 equatorial; C16 on C15 axial; hydrogen bond O18-H···O14 2.02 Å | 2.0 |
| 3 | C1-O2-C3-C4 81°; C4-C5-C6-O7 -85°; C5-C6-C8-S9 178°; C6-C8-S9-N10 56°; C8-S9-N10-H28 -88°; O2 on C3 axial; C6 on C5 equatorial; C16 on C15 axial | 4.7 |
| 4 | C1-O2-C3-C4 159°; C4-C5-C6-O7 -2°; C5-C6-C8-S9 -44°; C6-C8-S9-N10 -51°; C8-S9-N10-H28 -105°; hydrogen bond O18-H···O14 1.90 Å | 5.6 |
| 5 | C1-O2-C3-C4 160°; C4-C5-C6-O7 -113°; C5-C6-C8-S9 -121°; C6-C8-S9-N10 -64°; C8-S9-N10-H28 52°; hydrogen bond N10-H···O7 2.26 Å | 8.1 |

CO[C@H]1C[C@@H](C(=O)CS(N)(=O)=O)CO[C@@H]1C(=O)O:

| conformer | shape | relative energy (kJ/mol) |
| --- | --- | --- |
| 1 | C1-O2-C3-C4 77°; C4-C5-C6-O7 -56°; C5-C6-C8-S9 170°; C6-C8-S9-N10 57°; C8-S9-N10-H28 146°; O2 on C3 axial; C6 on C5 axial; C16 on C15 axial | 0.0 |
| 2 | C1-O2-C3-C4 178°; C4-C5-C6-O7 140°; C5-C6-C8-S9 -64°; C6-C8-S9-N10 -55°; C8-S9-N10-H28 -104°; O2 on C3 axial; C6 on C5 axial; C16 on C15 axial | 4.3 |
| 3 | C1-O2-C3-C4 87°; C4-C5-C6-O7 15°; C5-C6-C8-S9 -121°; C6-C8-S9-N10 -72°; C8-S9-N10-H28 -152°; O2 on C3 equatorial; C6 on C5 equatorial; C16 on C15 equatorial | 8.3 |
| 4 | C1-O2-C3-C4 84°; C4-C5-C6-O7 -38°; C5-C6-C8-S9 160°; C6-C8-S9-N10 61°; C8-S9-N10-H28 -87°; hydrogen bond O18-H···O14 1.89 Å | 12.2 |
| 5 | C1-O2-C3-C4 180°; C4-C5-C6-O7 137°; C5-C6-C8-S9 -68°; C6-C8-S9-N10 79°; C8-S9-N10-H28 108°; O2 on C3 axial; C6 on C5 axial; C16 on C15 axial | 12.7 |

CC(O)(O)c1ccc([N+](=O)[O-])cc1:

| conformer | shape | relative energy (kJ/mol) |
| --- | --- | --- |
| 1 | C1-C2-O3-H17 -55°; C1-C2-O4-H18 -180°; C1-C2-C5-C6 -102°; C7-C8-N9-O10 -1° | 0.0 |
| 2 | C1-C2-O3-H17 174°; C1-C2-O4-H18 -174°; C1-C2-C5-C6 -89°; C7-C8-N9-O10 0° | 10.7 |
| 3 | C1-C2-O3-H17 44°; C1-C2-O4-H18 -46°; C1-C2-C5-C6 -88°; C7-C8-N9-O10 -179° | 14.5 |
| 4 | C1-C2-O3-H17 -46°; C1-C2-O4-H18 48°; C1-C2-C5-C6 0°; C7-C8-N9-O10 0° | 22.3 |